Bond dissociation enthalpy by substituent (computed, gas phase, 298.15 K, ±0.5 kcal/mol):

substituent: molecule, product, bond dissociation enthalpy (kcal/mol)
- cyclopropyl: [N-]=[N+]=CCC(=O)NCC1CC1, [N-]=[N+]=CCC([NH])=O + [CH2]C1CC1, 93.2
- dimethylamino: CN(C)CNC(=O)CC=[N+]=[N-], [CH2]N(C)C + [N-]=[N+]=CCC([NH])=O, 91.7
- acetoxy: CC(=O)OCNC(=O)CC=[N+]=[N-], [CH2]OC(C)=O + [N-]=[N+]=CCC([NH])=O, 99.0
- fluoro: [N-]=[N+]=CCC(=O)NCF, [N-]=[N+]=CCC([NH])=O + [CH2]F, 101.8
- methylsulfonyl: CS(=O)(=O)CNC(=O)CC=[N+]=[N-], [CH2]S(C)(=O)=O + [N-]=[N+]=CCC([NH])=O, 99.0
- H: CNC(=O)CC=[N+]=[N-], [CH3] + [N-]=[N+]=CCC([NH])=O, 94.4
- isopropyl: CC(C)CNC(=O)CC=[N+]=[N-], [CH2]C(C)C + [N-]=[N+]=CCC([NH])=O, 96.9
- benzyl: [N-]=[N+]=CCC(=O)NCCc1ccccc1, [N-]=[N+]=CCC([NH])=O + [CH2]Cc1ccccc1, 99.5

- 2-oxopropyl: CC(=O)CN1C=CCC1, CC(=O)CN1C=[C]CC1 + [H], 117.1
- 2-hydroxyethyl: OCCN1C=CCC1, OCCN1C=[C]CC1 + [H], 116.4
- chloro: ClN1C=CCC1, ClN1C=[C]CC1 + [H], 116.2
- 2-furyl: C1=CN(c2ccco2)CC1, [C]1=CN(c2ccco2)CC1 + [H], 116.6
- 4-methylphenyl: Cc1ccc(N2C=CCC2)cc1, Cc1ccc(N2C=[C]CC2)cc1 + [H], 117.6
- 2-thienyl: C1=CN(c2cccs2)CC1, [C]1=CN(c2cccs2)CC1 + [H], 117.6
- dimethylamino: CN(C)N1C=CCC1, CN(C)N1C=[C]CC1 + [H], 115.7
- nitro: O=[N+]([O-])N1C=CCC1, O=[N+]([O-])N1C=[C]CC1 + [H], 117.6
- chloromethyl: ClCN1C=CCC1, ClCN1C=[C]CC1 + [H], 117.4
- isopropenyl: C=C(C)N1C=CCC1, C=C(C)N1C=[C]CC1 + [H], 115.3
- 4-aminophenyl: Nc1ccc(N2C=CCC2)cc1, Nc1ccc(N2C=[C]CC2)cc1 + [H], 117.4
- hydroxy: ON1C=CCC1, ON1C=[C]CC1 + [H], 116.1
- acetoxy: CC(=O)ON1C=CCC1, CC(=O)ON1C=[C]CC1 + [H], 116.4
- cyanomethyl: N#CCN1C=CCC1, N#CCN1C=[C]CC1 + [H], 117.3
- trimethylsilyl: C[Si](C)(C)N1C=CCC1, C[Si](C)(C)N1C=[C]CC1 + [H], 117.4
- 4-(trifluoromethyl)phenyl: FC(F)(F)c1ccc(N2C=CCC2)cc1, FC(F)(F)c1ccc(N2C=[C]CC2)cc1 + [H], 118.1
- dimethylphosphino: CP(C)N1C=CCC1, CP(C)N1C=[C]CC1 + [H], 117.5
- 4-chlorophenyl: Clc1ccc(N2C=CCC2)cc1, Clc1ccc(N2C=[C]CC2)cc1 + [H], 117.9
- propynyl: CC#CN1C=CCC1, CC#CN1C=[C]CC1 + [H], 117.3
- vinyl: C=CN1C=CCC1, C=CN1C=[C]CC1 + [H], 117.7

- ethynyl: C#CCC#CCS(C)(=O)=O, C#CCC#C[CH]S(C)(=O)=O + [H], 91.1
- ethyl: CCCC#CCS(C)(=O)=O, CCCC#C[CH]S(C)(=O)=O + [H], 90.1
- dimethylamino: CN(C)CC#CCS(C)(=O)=O, CN(C)CC#C[CH]S(C)(=O)=O + [H], 90.2
- benzyl: CS(=O)(=O)CC#CCCc1ccccc1, CS(=O)(=O)[CH]C#CCCc1ccccc1 + [H], 90.3
- amino: CS(=O)(=O)CC#CCN, CS(=O)(=O)[CH]C#CCN + [H], 90.4
- cyano: CS(=O)(=O)CC#CCC#N, CS(=O)(=O)[CH]C#CCC#N + [H], 92.0
- aminomethyl: CS(=O)(=O)CC#CCCN, CS(=O)(=O)[CH]C#CCCN + [H], 90.4
- trifluoromethyl: CS(=O)(=O)CC#CCC(F)(F)F, CS(=O)(=O)[CH]C#CCC(F)(F)F + [H], 91.9
- chloro: CS(=O)(=O)CC#CCCl, CS(=O)(=O)[CH]C#CCCl + [H], 91.3
- formyl: CS(=O)(=O)CC#CCC=O, CS(=O)(=O)[CH]C#CCC=O + [H], 91.3
- methyl: CCC#CCS(C)(=O)=O, CCC#C[CH]S(C)(=O)=O + [H], 90.4
- methoxy: COCC#CCS(C)(=O)=O, COCC#C[CH]S(C)(=O)=O + [H], 90.7
- isopropyl: CC(C)CC#CCS(C)(=O)=O, CC(C)CC#C[CH]S(C)(=O)=O + [H], 90.2
- phenyl: CS(=O)(=O)CC#CCc1ccccc1, CS(=O)(=O)[CH]C#CCc1ccccc1 + [H], 90.7
- mercapto: CS(=O)(=O)CC#CCS, CS(=O)(=O)[CH]C#CCS + [H], 91.1
- vinyl: C=CCC#CCS(C)(=O)=O, C=CCC#C[CH]S(C)(=O)=O + [H], 90.5
- tert-butyl: CC(C)(C)CC#CCS(C)(=O)=O, CC(C)(C)CC#C[CH]S(C)(=O)=O + [H], 90.0
- acetamido: CC(=O)NCC#CCS(C)(=O)=O, CC(=O)NCC#C[CH]S(C)(=O)=O + [H], 91.0
- carbamoyl: CS(=O)(=O)CC#CCC(N)=O, CS(=O)(=O)[CH]C#CCC(N)=O + [H], 90.1
- H: CC#CCS(C)(=O)=O, CC#C[CH]S(C)(=O)=O + [H], 90.5